Relaxed molecules: computed positions (Å); atoms in the order of the SMILES, hydrogens last

CN(C)[C@@](N)(C#N)CS(C)(=O)=O

Bonds of each atom but hydrogen, with their lengths:
C1: N2 1.459, H13 1.088, H14 1.098, H15 1.084
N2: C1 1.459, C3 1.454, C4 1.463
C3: N2 1.454, H16 1.088, H17 1.099, H18 1.087
C4: N2 1.463, N5 1.444, C6 1.491, C8 1.544
N5: C4 1.444, H19 1.014, H20 1.012
C6: C4 1.491, N7 1.157
N7: C6 1.157
C8: C4 1.544, S9 1.790, H21 1.089, H22 1.089
S9: C8 1.790, C10 1.763, O11 1.433, O12 1.437
C10: S9 1.763, H23 1.086, H24 1.086, H25 1.088
O11: S9 1.433
O12: S9 1.437

Double bonds: S9=O11, S9=O12
Triple bond: C6#N7

Angles: C1–N2–C3 110°, C1–N2–C4 113°, C3–N2–C4 115°, N2–C4–N5 108°, N2–C4–C6 107°, N2–C4–C8 112°, N5–C4–C6 111°, N5–C4–C8 109°, C6–C4–C8 110°, C4–C6–N7 177°, C4–C8–S9 119°, C8–S9–C10 106°, C8–S9–O11 106°, C8–S9–O12 109°, C10–S9–O11 108°, C10–S9–O12 108°, O11–S9–O12 120°

25
CN(C)[C@@](N)(C#N)CS(C)(=O)=O
C 0.289 1.919 1.816
N 0.323 0.464 1.720
C -0.894 -0.107 2.275
C 0.675 -0.019 0.385
N 1.997 0.471 0.071
C 0.647 -1.509 0.444
N 0.655 -2.666 0.443
C -0.306 0.477 -0.699
S -0.115 -0.130 -2.372
C -0.971 -1.670 -2.428
O -0.826 0.792 -3.207
O 1.280 -0.383 -2.609
H 0.295 2.186 2.871
H -0.613 2.353 1.365
H 1.167 2.341 1.340
H -0.979 0.224 3.308
H -1.804 0.214 1.748
H -0.848 -1.193 2.271
H 2.267 0.177 -0.861
H 2.657 0.109 0.747
H -1.340 0.287 -0.416
H -0.163 1.550 -0.814
H -0.515 -2.377 -1.742
H -2.019 -1.500 -2.199
H -0.861 -2.010 -3.456

O=C(O)/N=C/C=C/[N+](=O)[O-]

Bonds of each atom but hydrogen, with their lengths:
O1: C2 1.202
C2: O1 1.202, O3 1.335, N4 1.413
O3: C2 1.335, H11 0.965
N4: C2 1.413, C5 1.279
C5: N4 1.279, C6 1.454, H12 1.090
C6: C5 1.454, C7 1.331, H13 1.080
C7: C6 1.331, N8 1.456, H14 1.078
N8: C7 1.456, O9 1.224, O10 1.220
O9: N8 1.224
O10: N8 1.220

Double bonds: O1=C2, N4=C5, C6=C7, N8=O9

Angles: O1–C2–O3 125°, O1–C2–N4 126°, O3–C2–N4 110°, C2–N4–C5 114°, N4–C5–C6 120°, C5–C6–C7 120°, C6–C7–N8 121°, C7–N8–O9 116°, C7–N8–O10 119°, O9–N8–O10 126°

14
O=C(O)/N=C/C=C/[N+](=O)[O-]
O -2.247 -1.454 1.833
C -1.127 -1.213 2.198
O -0.552 -1.744 3.280
N -0.236 -0.301 1.589
C -0.300 -0.276 0.312
C 0.532 0.657 -0.431
C 0.487 0.683 -1.761
N 1.312 1.614 -2.518
O 1.180 1.567 -3.734
O 2.060 2.362 -1.910
H -1.200 -2.347 3.664
H -0.968 -0.937 -0.241
H 1.182 1.324 0.115
H -0.125 0.064 -2.397

C#CCBC(=C)C

Bonds of each atom but hydrogen, with their lengths:
C1: C2 1.207, H8 1.061
C2: C1 1.207, C3 1.463
C3: C2 1.463, B4 1.582, H9 1.090, H10 1.089
B4: C3 1.582, C5 1.545, H11 1.193
C5: B4 1.545, C6 1.345, C7 1.505
C6: C5 1.345, H12 1.083, H13 1.084
C7: C5 1.505, H14 1.091, H15 1.091, H16 1.088

Double bond: C5=C6
Triple bond: C1#C2

Angles: C1–C2–C3 174°, C2–C3–B4 101°, C3–B4–C5 122°, B4–C5–C6 118°, B4–C5–C7 122°, C6–C5–C7 121°

16
C#CCBC(=C)C
C 1.779 -2.333 -0.579
C 1.794 -1.127 -0.533
C 1.710 0.326 -0.380
B 0.626 0.448 0.766
C -0.887 0.497 0.457
C -1.728 0.661 1.494
C -1.408 0.399 -0.952
H 1.797 -3.392 -0.648
H 1.400 0.771 -1.326
H 2.685 0.723 -0.102
H 0.986 0.448 1.903
H -1.351 0.721 2.507
H -2.801 0.740 1.360
H -1.087 -0.535 -1.415
H -1.017 1.209 -1.570
H -2.495 0.444 -0.983